Bond strengths (computed, gas phase, 298.15 K, from a machine-learned potential, ±0.6 kcal/mol)

CS(=O)(=O)COc1cccc(C(N)=O)c1

bond,radicals formed,bond dissociation enthalpy (kcal/mol)
C-S,C[S](=O)=O + [CH2]Oc1cccc(C(N)=O)c1,67.0
C-O,[CH2]S(C)(=O)=O + NC(=O)c1cccc([O])c1,67.4
C-S,[CH3] + NC(=O)c1cccc(OC[S](=O)=O)c1,72.3
C-H,CS(=O)(=O)[CH]Oc1cccc(C(N)=O)c1 + [H],98.0
C-N,CS(=O)(=O)COc1cccc([C]=O)c1 + [NH2],99.7
C-C,CS(=O)(=O)COc1c[c]ccc1 + N[C]=O,101.8
C-O,CS(=O)(=O)C[O] + NC(=O)c1c[c]ccc1,103.4
C-H,[CH2]S(=O)(=O)COc1cccc(C(N)=O)c1 + [H],105.0
C-H,CS(=O)(=O)COc1[c]c(C(N)=O)ccc1 + [H],110.6
N-H,CS(=O)(=O)COc1cccc(C([NH])=O)c1 + [H],111.9
C-H,CS(=O)(=O)COc1c[c]cc(C(N)=O)c1 + [H],113.0
C-H,CS(=O)(=O)COc1cc[c]c(C(N)=O)c1 + [H],113.1
C-H,CS(=O)(=O)COc1[c]ccc(C(N)=O)c1 + [H],114.9

CS(=O)(=O)COc1cccc(C2CC2)c1

bond,radicals formed,bond dissociation enthalpy (kcal/mol)
C-O,[CH2]S(C)(=O)=O + [O]c1cccc(C2CC2)c1,66.3
C-S,C[S](=O)=O + [CH2]Oc1cccc(C2CC2)c1,66.6
C-S,[CH3] + O=[S](=O)COc1cccc(C2CC2)c1,72.0
C-H,CS(=O)(=O)[CH]Oc1cccc(C2CC2)c1 + [H],96.7
C-H,CS(=O)(=O)COc1cccc([C]2CC2)c1 + [H],98.2
C-O,CS(=O)(=O)C[O] + [c]1cccc(C2CC2)c1,102.8
C-H,[CH2]S(=O)(=O)COc1cccc(C2CC2)c1 + [H],104.9
C-H,CS(=O)(=O)COc1cccc(C2[CH]C2)c1 + [H],108.2
C-H,CS(=O)(=O)COc1[c]c(C2CC2)ccc1 + [H],112.3
C-H,CS(=O)(=O)COc1c[c]cc(C2CC2)c1 + [H],112.7
C-C,CS(=O)(=O)COc1c[c]ccc1 + [CH]1CC1,113.6
C-H,CS(=O)(=O)COc1cc[c]c(C2CC2)c1 + [H],113.8
C-H,CS(=O)(=O)COc1[c]ccc(C2CC2)c1 + [H],114.6